Reaction enthalpies from bond strengths (computed, isolated molecules, 298.15 K, bond dissociation enthalpies in kJ/mol, ±2 kJ/mol)

CC(C)C1CCC(c2ccccc2)C1 + CCl → C + CC(C)C1CC(Cl)C(c2ccccc2)C1
Broken: H-C in CC(C)C1CCC(c2ccccc2)C1 401, C-Cl in CCl 350
Formed: H-C in C 438, C-Cl in CC(C)C1CC(Cl)C(c2ccccc2)C1 346
ΔH = 751 - 784 = -33 kJ/mol

CC1CCC(Br)C1 + Cl → CC1CCC(Cl)(Br)C1 + [H][H]
Broken: C-H in CC1CCC(Br)C1 400, Cl-H in Cl 431
Formed: C-Cl in CC1CCC(Cl)(Br)C1 329, H-H in [H][H] 435
ΔH = 831 - 764 = 67 kJ/mol

CC1CCC(CO)C1 + S → CS + OCC1CCCC1
Broken: C-C in CC1CCC(CO)C1 362, S-H in S 380
Formed: C-S in CS 311, C-H in OCC1CCCC1 402
ΔH = 742 - 713 = 29 kJ/mol

CC1CCC(N(C)C)C1 + CCl → C + CN(C)C1CCC(CCl)C1
Broken: H-C in CC1CCC(N(C)C)C1 424, C-Cl in CCl 350
Formed: H-C in C 438, C-Cl in CN(C)C1CCC(CCl)C1 357
ΔH = 774 - 795 = -21 kJ/mol

CCC1CCC(Br)C1 + N → NBr + CCC1CCCC1
Broken: Br-C in CCC1CCC(Br)C1 289, N-H in N 449
Formed: Br-N in NBr 218, C-H in CCC1CCCC1 402
ΔH = 738 - 620 = 118 kJ/mol